## Reaction enthalpies from bond strengths (computed, isolated molecules, 298.15 K, bond dissociation enthalpies in kcal/mol, from a machine-learned potential, ±0.6 kcal/mol)

C=C(C)CCCC(N)=O + C (methane) → CC(N)=O (acetamide) + C=C(C)CCC; broken C-C in C=C(C)CCCC(N)=O 88.1, C-H in C (methane) 104.7; formed C-C in CC(N)=O (acetamide) 87.7, C-H in C=C(C)CCC 101.2; ΔH 192.8 - 188.9 = 3.9 kcal/mol

C=C(C)CCCc1ccc(N)cc1 + OO (hydrogen peroxide) → C=C(C)CC(O)Cc1ccc(N)cc1 + O (water); broken C-H in C=C(C)CCCc1ccc(N)cc1 99.1, O-O in OO (hydrogen peroxide) 50.1; formed C-O in C=C(C)CC(O)Cc1ccc(N)cc1 96.3, H-O in O (water) 118.6; ΔH 149.2 - 214.9 = -65.7 kcal/mol